Effects of one substituent, calculated (gas phase, 298.15 K, ±2 kJ/mol)

Bond dissociation enthalpy:

substituent     molecule                      product                                bond dissociation enthalpy (kJ/mol)
H               O=C=CCCc1ccccc1               O=C=C[CH]Cc1ccccc1 + [H]               374
benzyl          O=C=C(CCc1ccccc1)Cc1ccccc1    O=C=C([CH]Cc1ccccc1)Cc1ccccc1 + [H]    374
methylthio      CSC(=C=O)CCc1ccccc1           CSC(=C=O)[CH]Cc1ccccc1 + [H]           378
4-fluorophenyl  O=C=C(CCc1ccccc1)c1ccc(F)cc1  O=C=C([CH]Cc1ccccc1)c1ccc(F)cc1 + [H]  379
chloromethyl    O=C=C(CCl)CCc1ccccc1          O=C=C([CH]Cc1ccccc1)CCl + [H]          380
fluoromethyl    O=C=C(CF)CCc1ccccc1           O=C=C([CH]Cc1ccccc1)CF + [H]           382

substituent        molecule                   product                         bond dissociation enthalpy (kJ/mol)
dimethylphosphino  CP(C)COC(=N)CP(C)C         CP(C)C[O] + CP(C)C[C]=N         369
H                  CC(=N)OCP(C)C              C[C]=N + CP(C)C[O]              377
acetamido          CC(=O)NCC(=N)OCP(C)C       CC(=O)NC[C]=N + CP(C)C[O]       378
vinyl              C=CCC(=N)OCP(C)C           C=CC[C]=N + CP(C)C[O]           382
bromo              CP(C)COC(=N)CBr            CP(C)C[O] + N=[C]CBr            384
4-methoxyphenyl    COc1ccc(CC(=N)OCP(C)C)cc1  COc1ccc(C[C]=N)cc1 + CP(C)C[O]  385
phenyl             CP(C)COC(=N)Cc1ccccc1      CP(C)C[O] + N=[C]Cc1ccccc1      385
cyclopropyl        CP(C)COC(=N)CC1CC1         CP(C)C[O] + N=[C]CC1CC1         394

Deprotonation enthalpy:

substituent    molecule            product                 deprotonation enthalpy (kJ/mol)
carboxymethyl  NC(=O)CC(N)CC(=O)O  NC(=O)[CH-]C(N)CC(=O)O  1494
cyano          N#CC(N)CC(N)=O      N#CC(N)[CH-]C(N)=O      1504
chloromethyl   NC(=O)CC(N)CCl      NC(=O)[CH-]C(N)CCl      1521
2-oxopropyl    CC(=O)CC(N)CC(N)=O  CC(=O)CC(N)[CH-]C(N)=O  1530
propargyl      C#CCC(N)CC(N)=O     C#CCC(N)[CH-]C(N)=O     1544
allyl          C=CCC(N)CC(N)=O     C=CCC(N)[CH-]C(N)=O     1557
H              NCCC(N)=O           NC[CH-]C(N)=O           1557